**Calculated isomers (isolated molecules, 298.15 K)**

C13H10F3NO (±0.3 kcal/mol):

isomer: relative enthalpy (kcal/mol)
FC(F)(F)c1ccc(C/N=C\c2ccco2)cc1: 2.3
FC(F)(F)c1ccc(C/N=C/c2ccco2)cc1: 0.0

C8H10N2O2 (±0.5 kcal/mol):

O=C(CCCO)c1cccnn1: 50.3
O=C(NCCO)c1ccccn1: 12.8
COc1ccc(N)c(C(N)=O)c1: 12.2
NC(=O)c1cc(CCO)ccn1: 7.6
NCc1cccc(C(N)=O)c1O: 0.0

C9H11NOS (±0.2 kcal/mol):

Nc1ccc(/C=C(/O)CS)cc1: 2.2
Nc1ccc(/C=C(\O)CS)cc1: 0.0

C9H14O2S2 (±0.2 kcal/mol):

C1CCS[C@@H]2O[C@H]3OCS[C@@]32CC1: 48.5
C1CCS[C@@H]2O[C@@H]3OCS[C@]32CC1: 41.3
C1CCS[C@@H]2O[C@@H]3OCS[C@@]32CC1: 3.2
C1CCS[C@@H]2O[C@H]3OCS[C@]32CC1: 0.0

C10H14N2O (±0.2 kcal/mol):

COc1ccc([C@@H]2N[C@H]2CN)cc1: 0.4
COc1ccc([C@@H]2N[C@@H]2CN)cc1: 0.0

C12H14F2O (±0.2 kcal/mol):

C=C[C@H](C[C@H](C=C)C(F)F)c1ccco1: 1.2
C=C[C@@H](C[C@H](C=C)C(F)F)c1ccco1: 0.0

C6H11BO4 (±0.2 kcal/mol):

COC(=O)[C@@H]1CC[C@@H]1B(O)O: 0.9
COC(=O)[C@@H]1CC[C@H]1B(O)O: 0.0

C15H11F3N4O2 (±0.3 kcal/mol):

C#C[C@@H]1c2ncnnc2CC[C@@H]1Oc1ccc(OC(F)(F)F)cn1: 0.9
C#C[C@@H]1c2ncnnc2CC[C@H]1Oc1ccc(OC(F)(F)F)cn1: 0.0